## Calculated conformers (gas phase, atoms numbered as in the SMILES, hydrogens last, ±0.4 kJ/mol)

### C=C[C@H]1CC[C@@H](NC(C)=O)C[C@@H]1C1CC1

conformer: shape, energy above the lowest (kJ/mol)
1: C1-C2-C3-C4 119°; C5-C6-N7-C8 -83°; C6-N7-C8-C9 179°; C11-C12-C13-C14 152°; C2 on C3 axial; N7 on C6 equatorial; C13 on C12 axial, 0.00
2: C1-C2-C3-C4 10°; C5-C6-N7-C8 -80°; C6-N7-C8-C9 176°; C11-C12-C13-C14 152°; C2 on C3 axial; N7 on C6 equatorial; C13 on C12 axial, 0.03
3: C1-C2-C3-C4 120°; C5-C6-N7-C8 -156°; C6-N7-C8-C9 -176°; C11-C12-C13-C14 153°; C2 on C3 axial; N7 on C6 equatorial; C13 on C12 axial, 0.79
4: C1-C2-C3-C4 -135°; C5-C6-N7-C8 -159°; C6-N7-C8-C9 -178°; C11-C12-C13-C14 72°; C2 on C3 axial; N7 on C6 equatorial; C13 on C12 axial, 9.15
5: C1-C2-C3-C4 -135°; C5-C6-N7-C8 -152°; C6-N7-C8-C9 12°; C11-C12-C13-C14 151°; C2 on C3 axial; N7 on C6 equatorial; C13 on C12 axial, 10.10

### C=C[C@H]1CC[C@H](OC(C)=O)[C@H](C(C)=O)C1

1: C1-C2-C3-C4 -124°; C5-C6-O7-C8 158°; C6-O7-C8-C9 -179°; C6-C11-C12-C13 71°; C2 on C3 equatorial; O7 on C6 equatorial; C12 on C11 axial, 0.00
2: C1-C2-C3-C4 11°; C5-C6-O7-C8 89°; C6-O7-C8-C9 174°; C6-C11-C12-C13 -171°; C2 on C3 axial; O7 on C6 axial; C12 on C11 equatorial, 0.71
3: C1-C2-C3-C4 -136°; C5-C6-O7-C8 81°; C6-O7-C8-C9 178°; C6-C11-C12-C13 -105°; C2 on C3 axial; O7 on C6 axial; C12 on C11 equatorial, 1.95
4: C1-C2-C3-C4 120°; C5-C6-O7-C8 81°; C6-O7-C8-C9 178°; C6-C11-C12-C13 -106°; C2 on C3 axial; O7 on C6 axial; C12 on C11 equatorial, 2.87
5: C1-C2-C3-C4 12°; C5-C6-O7-C8 81°; C6-O7-C8-C9 178°; C6-C11-C12-C13 -105°; C2 on C3 axial; O7 on C6 axial; C12 on C11 equatorial, 3.65

### C=C[C@H]1CC[C@H](S(C)(=O)=O)[C@@H](C(N)=O)C1

1: C1-C2-C3-C4 118°; C5-C6-S7-C8 149°; C6-C11-C12-N13 -118°; C11-C12-N13-H29 174°; C2 on C3 equatorial; S7 on C6 equatorial; C12 on C11 equatorial, 0.00
2: C1-C2-C3-C4 -122°; C5-C6-S7-C8 150°; C6-C11-C12-N13 -116°; C11-C12-N13-H29 174°; C2 on C3 equatorial; S7 on C6 equatorial; C12 on C11 equatorial, 1.26
3: C1-C2-C3-C4 118°; C5-C6-S7-C8 41°; C6-C11-C12-N13 -106°; C11-C12-N13-H29 168°; C2 on C3 equatorial; S7 on C6 equatorial; C12 on C11 equatorial, 8.55
4: C1-C2-C3-C4 -120°; C5-C6-S7-C8 80°; C6-C11-C12-N13 -136°; C11-C12-N13-H29 32°; C2 on C3 equatorial; S7 on C6 equatorial; C12 on C11 equatorial, 8.62